Bond lengths and angles (calculated, isolated molecules, atoms numbered as in the SMILES, hydrogens last)

**CC(=O)C[C@@H](O)Cc1ccc(Cl)cc1**

bond	length (Å)
C1-C2	1.504
C2=O3	1.215
C2-C4	1.511
C4-C5	1.521
C5-O6	1.415
C5-C7	1.524
C7-C8	1.502
C8:C9	1.394
C9:C10	1.391
C10:C11	1.387
C11-Cl12	1.732
C11:C13	1.389
C13:C14	1.389
C14:C8	1.396
C1-H15	1.085
C1-H16	1.090
C1-H17	1.090
C4-H18	1.095
C4-H19	1.093
C5-H20	1.096
O6-H21	0.963
C7-H22	1.090
C7-H23	1.091
C9-H24	1.082
C10-H25	1.080
C13-H26	1.080
C14-H27	1.082

angle	value (degrees)
C1-C2-O3	121.6
C1-C2-C4	116.6
O3-C2-C4	121.7
C2-C4-C5	113.2
C4-C5-O6	111.0
C4-C5-C7	112.2
O6-C5-C7	106.5
C5-C7-C8	112.9
C7-C8-C9	121.3
C7-C8-C14	120.5
C9-C8-C14	118.2
C8-C9-C10	121.3
C9-C10-C11	119.1
C10-C11-Cl12	119.6

**CC(=O)C[C@@H](O)c1cccs1**

bond	length (Å)
C1-C2	1.503
C2=O3	1.216
C2-C4	1.512
C4-C5	1.527
C5-O6	1.414
C5-C7	1.494
C7:C8	1.367
C8:C9	1.422
C9:C10	1.365
C10:S11	1.712
S11:C7	1.719
C1-H12	1.090
C1-H13	1.085
C1-H14	1.090
C4-H15	1.094
C4-H16	1.093
C5-H17	1.095
O6-H18	0.964
C8-H19	1.080
C9-H20	1.079
C10-H21	1.077

angle	value (degrees)
C1-C2-O3	121.7
C1-C2-C4	116.7
O3-C2-C4	121.7
C2-C4-C5	113.2
C4-C5-O6	110.7
C4-C5-C7	110.9
O6-C5-C7	108.3
C5-C7-C8	127.8
C5-C7-S11	120.8
C8-C7-S11	111.2
C7-C8-C9	112.8
C8-C9-C10	112.1
C9-C10-S11	111.9
C10-S11-C7	91.9